Conformers of C=C[C@H]1[C@H](S)[C@@H](N(C)C)[C@@H]2[C@@H](C#N)NCC[C@H]2NC[C@@H]1O (computed, isolated molecules, atoms numbered as in the SMILES, hydrogens last, machine-learned potential, ±0.004 eV):

conformer	shape	ΔE (eV)
1	C1-C2-C3-C4 128°; C3-C4-S5-H27 45°; C4-C6-N7-C8 -98°; C19-C20-O21-H47 72°; C6 on C10 equatorial; C12 on C11 equatorial; N18 on C17 equatorial	0.000
2	C1-C2-C3-C4 -29°; C3-C4-S5-H27 49°; C4-C6-N7-C8 63°; C19-C20-O21-H47 69°; C6 on C10 equatorial; C12 on C11 equatorial; N18 on C17 equatorial	0.054
3	C1-C2-C3-C4 143°; C3-C4-S5-H27 -51°; C4-C6-N7-C8 -91°; C19-C20-O21-H47 70°; C6 on C10 equatorial; C12 on C11 equatorial; N18 on C17 equatorial	0.083
4	C1-C2-C3-C4 -48°; C3-C4-S5-H27 151°; C4-C6-N7-C8 -95°; C19-C20-O21-H47 69°; C6 on C10 equatorial; C12 on C11 equatorial; N18 on C17 equatorial	0.167
5	C1-C2-C3-C4 130°; C3-C4-S5-H27 72°; C4-C6-N7-C8 -66°; C19-C20-O21-H47 -169°	0.183